# Computed conformers (isolated molecules, atoms numbered as in the SMILES, hydrogens last, from a machine-learned potential, ±0.4 kJ/mol)

## CC(=O)Cc1cc2n[nH]nc2c(F)c1OC#N

conformer: shape | ΔE (kJ/mol)
- 1: C1-C2-C4-C5 171°; C2-C4-C5-C6 111°; C12-C14-O15-C16 111° | 0.0
- 2: C1-C2-C4-C5 -175°; C2-C4-C5-C6 -110°; C12-C14-O15-C16 -71° | 1.7
- 3: C1-C2-C4-C5 75°; C2-C4-C5-C6 69°; C12-C14-O15-C16 -75° | 5.3
- 4: C1-C2-C4-C5 79°; C2-C4-C5-C6 80°; C12-C14-O15-C16 69° | 6.7

## COc1ccc(C(=O)CCC(C)=O)cc1

- 1: C1-O2-C3-C4 -178°; C5-C6-C7-O8 1°; C6-C7-C9-C10 -179°; C7-C9-C10-C11 66°; C9-C10-C11-C12 -149° | 0.0
- 2: C1-O2-C3-C4 -1°; C5-C6-C7-O8 -1°; C6-C7-C9-C10 -179°; C7-C9-C10-C11 66°; C9-C10-C11-C12 -149° | 0.0
- 3: C1-O2-C3-C4 0°; C5-C6-C7-O8 180°; C6-C7-C9-C10 180°; C7-C9-C10-C11 -180°; C9-C10-C11-C12 -180° | 3.8
- 4: C1-O2-C3-C4 -180°; C5-C6-C7-O8 -180°; C6-C7-C9-C10 180°; C7-C9-C10-C11 -180°; C9-C10-C11-C12 180° | 4.1

## COC(=O)[C@H]1[C@@H]2[C@@H](c3ccc(C#N)cc3)[C@H]12

- 1: C1-O2-C3-O4 0°; O2-C3-C5-C6 147°; C6-C7-C8-C9 34° | 0.0
- 2: C1-O2-C3-O4 0°; O2-C3-C5-C6 -35°; C6-C7-C8-C9 34° | 4.0
- 3: C1-O2-C3-O4 0°; O2-C3-C5-C6 146°; C6-C7-C8-C9 -48° | 10.2
- 4: C1-O2-C3-O4 0°; O2-C3-C5-C6 147°; C6-C7-C8-C9 126° | 10.4

## C/N=C(/CCC(=O)O)OC(F)(F)F

- 1: N2-C3-C4-C5 0°; C3-C4-C5-C6 69°; C4-C5-C6-O7 22°; C5-C6-O8-H21 -178°; N2-C3-O9-C10 150° | 0.0
- 2: N2-C3-C4-C5 -7°; C3-C4-C5-C6 -68°; C4-C5-C6-O7 -19°; C5-C6-O8-H21 178°; N2-C3-O9-C10 161° | 0.7
- 3: N2-C3-C4-C5 2°; C3-C4-C5-C6 180°; C4-C5-C6-O7 2°; C5-C6-O8-H21 -180°; N2-C3-O9-C10 -177° | 4.6
- 4: N2-C3-C4-C5 -3°; C3-C4-C5-C6 -62°; C4-C5-C6-O7 153°; C5-C6-O8-H21 -178°; N2-C3-O9-C10 174° | 6.6
- 5: N2-C3-C4-C5 -11°; C3-C4-C5-C6 79°; C4-C5-C6-O7 109°; C5-C6-O8-H21 6°; N2-C3-O9-C10 161°; hydrogen bond O8-H···N2 1.81 Å | 6.9

## C=C[C@@H](N)O/C=C\CF

- 1: C1-C2-C3-N4 18°; C2-C3-N4-H14 -177°; C2-C3-O5-C6 164°; C3-O5-C6-C7 163°; C6-C7-C8-F9 114° | 0.0
- 2: C1-C2-C3-N4 14°; C2-C3-N4-H14 60°; C2-C3-O5-C6 -62°; C3-O5-C6-C7 -159°; C6-C7-C8-F9 123° | 0.5
- 3: C1-C2-C3-N4 -143°; C2-C3-N4-H14 58°; C2-C3-O5-C6 -70°; C3-O5-C6-C7 -159°; C6-C7-C8-F9 122° | 4.2
- 4: C1-C2-C3-N4 122°; C2-C3-N4-H14 59°; C2-C3-O5-C6 165°; C3-O5-C6-C7 164°; C6-C7-C8-F9 117° | 6.2
- 5: C1-C2-C3-N4 12°; C2-C3-N4-H14 -79°; C2-C3-O5-C6 169°; C3-O5-C6-C7 -170°; C6-C7-C8-F9 122° | 7.4

## O=C(N[C@@]1([N+](=O)[O-])CCSC[C@@H](OC(F)(F)F)C1)c1ccno1

- 1: O1-C2-N3-C4 -8°; C2-N3-C4-N5 -60°; N3-C4-N5-O6 159°; C11-C12-O13-C14 -108°; C12-O13-C14-F15 58°; hydrogen bond N3-H···O13 2.21 Å | 0.0
- 2: O1-C2-N3-C4 7°; C2-N3-C4-N5 53°; N3-C4-N5-O6 42°; C11-C12-O13-C14 -104°; C12-O13-C14-F15 177° | 6.8
- 3: O1-C2-N3-C4 5°; C2-N3-C4-N5 57°; N3-C4-N5-O6 -156°; C11-C12-O13-C14 -134°; C12-O13-C14-F15 65° | 8.3
- 4: O1-C2-N3-C4 4°; C2-N3-C4-N5 -176°; N3-C4-N5-O6 -17°; C11-C12-O13-C14 -133°; C12-O13-C14-F15 -56° | 10.8
- 5: O1-C2-N3-C4 -6°; C2-N3-C4-N5 -62°; N3-C4-N5-O6 159°; C11-C12-O13-C14 -106°; C12-O13-C14-F15 -63°; hydrogen bond N3-H···O13 2.23 Å | 13.5